## Computed proton affinities (gas phase, 298.15 K, ±1.9 kJ/mol)

### CN(C)C=CC=C=O

ion formed	atom	proton affinity (kJ/mol)
C[NH+](C)C=CC=C=O	N	931
CN(C)C=CC=C=[OH+]	O	760

### COC=CC=C=O

ion formed	atom	proton affinity (kJ/mol)
C[OH+]C=CC=C=O	O	778
COC=CC=C=[OH+]	O	710

### COc1ccc(C=CC=C=O)cc1

ion formed	atom	proton affinity (kJ/mol)
C[OH+]c1ccc(C=CC=C=O)cc1	O	795

### CP(C)C=CC=C=O

ion formed	atom	proton affinity (kJ/mol)
C[PH+](C)C=CC=C=O	P	968